Computed positions (Å), a relaxed molecule. Atoms in no particular order

atom x y z
O1 -0.625 -1.898 1.335
O2 -1.150 0.595 -1.659
C3 -0.578 -3.202 0.779
H4 -0.802 -3.170 -0.290
C5 0.205 -1.000 0.709
H6 -1.177 0.550 0.888
Cl7 1.961 -1.376 1.092
C8 0.892 1.573 -0.877
H9 -0.103 0.384 2.275
H10 0.353 2.453 1.003
H11 1.567 2.397 -1.114
H12 -0.167 2.118 -2.660
C13 -0.141 0.388 1.185
H14 1.746 1.396 1.074
H15 -1.948 0.744 -2.168
H16 -1.332 -3.787 1.294
C17 -0.397 1.807 -1.638
H18 0.154 -1.097 -0.374
H19 0.405 -3.649 0.930
H20 1.364 0.668 -1.265
C21 0.750 1.500 0.643
H22 -0.975 2.605 -1.161

Bonds of each atom but hydrogen, with their lengths:
O1: C3 1.418, C5 1.374
O2: H15 0.958, C17 1.427
C3: O1 1.418, H4 1.093, H16 1.084, H19 1.090
C5: O1 1.374, Cl7 1.836, C13 1.508, H18 1.089
Cl7: C5 1.836
C8: H11 1.091, C17 1.515, H20 1.092, C21 1.528
C13: C5 1.508, H6 1.090, H9 1.091, C21 1.525
C17: O2 1.427, C8 1.515, H12 1.093, H22 1.095
C21: C8 1.528, H10 1.093, C13 1.525, H14 1.090

SMILES: CO[C@H](Cl)CCCCO

Atoms in the order of the SMILES: C3, O1, C5, Cl7, C13, C21, C8, C17, O2